**Computed bond lengths and angles (gas phase, atoms numbered as in the SMILES, hydrogens last)**

C=C[C@@H]1S[C@H](N(N)CC)N[C@@H](C#N)[C@@H]1[C@H](C)c1ccccc1C

| bond | length (Å) |
| --- | --- |
| C1=C2 | 1.331 |
| C2-C3 | 1.499 |
| C3-S4 | 1.820 |
| S4-C5 | 1.839 |
| C5-N6 | 1.455 |
| N6-N7 | 1.432 |
| N6-C8 | 1.462 |
| C8-C9 | 1.515 |
| C5-N10 | 1.440 |
| N10-C11 | 1.454 |
| C11-C12 | 1.474 |
| C12#N13 | 1.157 |
| C11-C14 | 1.547 |
| C14-C15 | 1.557 |
| C15-C16 | 1.533 |
| C15-C17 | 1.516 |
| C17:C18 | 1.399 |
| C18:C19 | 1.388 |
| C19:C20 | 1.390 |
| C20:C21 | 1.388 |
| C21:C22 | 1.398 |
| C22-C23 | 1.507 |
| C14-C3 | 1.544 |
| C22:C17 | 1.405 |
| C1-H24 | 1.080 |
| C1-H25 | 1.081 |
| C2-H26 | 1.086 |
| C3-H27 | 1.095 |
| C5-H28 | 1.101 |
| N7-H29 | 1.011 |
| N7-H30 | 1.023 |
| C8-H31 | 1.101 |
| C8-H32 | 1.088 |
| C9-H33 | 1.089 |
| C9-H34 | 1.086 |
| C9-H35 | 1.089 |
| N10-H36 | 1.015 |
| C11-H37 | 1.088 |
| C14-H38 | 1.096 |
| C15-H39 | 1.089 |
| C16-H40 | 1.090 |
| C16-H41 | 1.090 |
| C16-H42 | 1.087 |
| C18-H43 | 1.084 |
| C19-H44 | 1.081 |
| C20-H45 | 1.081 |
| C21-H46 | 1.082 |
| C23-H47 | 1.088 |
| C23-H48 | 1.091 |
| C23-H49 | 1.091 |

| angle | value (degrees) |
| --- | --- |
| C1-C2-C3 | 126.9 |
| C2-C3-S4 | 110.7 |
| C2-C3-C14 | 112.9 |
| S4-C3-C14 | 112.2 |
| C3-S4-C5 | 95.7 |
| S4-C5-N6 | 109.9 |
| S4-C5-N10 | 113.3 |
| N6-C5-N10 | 107.0 |
| C5-N6-N7 | 110.0 |
| C5-N6-C8 | 114.1 |
| N7-N6-C8 | 107.4 |
| N6-C8-C9 | 111.2 |
| C5-N10-C11 | 115.5 |
| N10-C11-C12 | 109.3 |

C=C[C@@]1(NS(=O)(=O)[C@@H]2N[C@@H](F)N[C@H](Br)[C@]2(/C=C\O)OC)CCSS1

| bond | length (Å) |
| --- | --- |
| C1=C2 | 1.331 |
| C2-C3 | 1.501 |
| C3-N4 | 1.472 |
| N4-S5 | 1.650 |
| S5=O6 | 1.426 |
| S5=O7 | 1.426 |
| S5-C8 | 1.805 |
| C8-N9 | 1.453 |
| N9-C10 | 1.422 |
| C10-F11 | 1.403 |
| C10-N12 | 1.428 |
| N12-C13 | 1.448 |
| C13-Br14 | 1.934 |
| C13-C15 | 1.556 |
| C15-C16 | 1.505 |
| C16=C17 | 1.338 |
| C17-O18 | 1.344 |
| C15-O19 | 1.414 |
| O19-C20 | 1.427 |
| C3-C21 | 1.531 |
| C21-C22 | 1.530 |
| C22-S23 | 1.840 |
| S23-S24 | 2.065 |
| S24-C3 | 1.836 |
| C15-C8 | 1.557 |
| C1-H25 | 1.080 |
| C1-H26 | 1.080 |
| C2-H27 | 1.085 |
| N4-H28 | 1.017 |
| C8-H29 | 1.095 |
| N9-H30 | 1.014 |
| C10-H31 | 1.087 |
| N12-H32 | 1.010 |
| C13-H33 | 1.088 |
| C16-H34 | 1.081 |
| C17-H35 | 1.081 |
| O18-H36 | 0.969 |
| C20-H37 | 1.086 |
| C20-H38 | 1.086 |
| C20-H39 | 1.091 |
| C21-H40 | 1.088 |
| C21-H41 | 1.088 |
| C22-H42 | 1.086 |
| C22-H43 | 1.088 |

| angle | value (degrees) |
| --- | --- |
| C1-C2-C3 | 125.1 |
| C2-C3-N4 | 109.9 |
| C2-C3-C21 | 115.7 |
| C2-C3-S24 | 106.7 |
| N4-C3-C21 | 114.0 |
| N4-C3-S24 | 106.8 |
| C21-C3-S24 | 102.9 |
| C3-N4-S5 | 123.4 |
| N4-S5-O6 | 111.0 |
| N4-S5-O7 | 104.6 |
| N4-S5-C8 | 99.9 |
| O6-S5-O7 | 121.7 |
| O6-S5-C8 | 107.1 |
| O7-S5-C8 | 110.4 |